# Acidities, computed (gas phase, 298.15 K, ±2 kJ/mol)

## NC(=O)NC1CCC1

ion formed: atom; deprotonation enthalpy (kJ/mol)
NC(=O)[N-]C1CCC1: N; 1499.3
[NH-]C(=O)NC1CCC1: N; 1510.6

## C#CCc1ccc(C#N)o1

[C-]#CCc1ccc(C#N)o1: C; 1529.0

## NC(=O)c1cnc(C(=O)O)nc1

[NH-]C(=O)c1cnc(C(=O)O)nc1: N; 1399.5
NC(=O)c1cnc(C(=O)[O-])nc1: O; 1402.6

## CS(=O)(=O)c1cccc(NCN)c1

CS(=O)(=O)c1cccc([N-]CN)c1: N; 1462.8
[CH2-]S(=O)(=O)c1cccc(NCN)c1: C; 1530.6
CS(=O)(=O)c1cccc(NC[NH-])c1: N; 1570.1